# Conformers, computed (isolated molecules, atoms numbered as in the SMILES, hydrogens last, from a machine-learned potential, ±0.4 kJ/mol)

## CC(=O)NCC(=S)OCC(F)(F)F

conformer: shape, energy above the lowest (kJ/mol)
- 1: C1-C2-N4-C5 -166°; C2-N4-C5-C6 85°; N4-C5-C6-S7 6°; C5-C6-O8-C9 -179°; C6-O8-C9-C10 177°, 0.00
- 2: C1-C2-N4-C5 -172°; C2-N4-C5-C6 63°; N4-C5-C6-S7 -161°; C5-C6-O8-C9 -177°; C6-O8-C9-C10 179°, 3.78
- 3: C1-C2-N4-C5 -178°; C2-N4-C5-C6 161°; N4-C5-C6-S7 1°; C5-C6-O8-C9 -177°; C6-O8-C9-C10 124°, 5.91
- 4: C1-C2-N4-C5 171°; C2-N4-C5-C6 -93°; N4-C5-C6-S7 -3°; C5-C6-O8-C9 -178°; C6-O8-C9-C10 105°, 6.69
- 5: C1-C2-N4-C5 -175°; C2-N4-C5-C6 -164°; N4-C5-C6-S7 153°; C5-C6-O8-C9 -179°; C6-O8-C9-C10 -178°, 10.41

## CC[P@@](C)[C@@]12CCS[C@H]1C[C@@H](Nc1nnsn1)[C@H](F)C2

- 1: C1-C2-P3-C4 74°; C2-P3-C5-C6 -24°; C10-C11-N12-C13 -144°; C11-N12-C13-N14 -163°; P3 on C5 axial; C6 on C5 equatorial; S8 on C9 equatorial; N12 on C11 equatorial; F19 on C18 equatorial, 0.00
- 2: C1-C2-P3-C4 74°; C2-P3-C5-C6 -22°; C10-C11-N12-C13 69°; C11-N12-C13-N14 165°; P3 on C5 axial; C6 on C5 equatorial; S8 on C9 equatorial; N12 on C11 equatorial; F19 on C18 equatorial, 1.56
- 3: C1-C2-P3-C4 173°; C2-P3-C5-C6 101°; C10-C11-N12-C13 -76°; C11-N12-C13-N14 -166°; P3 on C5 axial; C6 on C5 equatorial; S8 on C9 equatorial; N12 on C11 equatorial; F19 on C18 equatorial, 8.26
- 4: C1-C2-P3-C4 74°; C2-P3-C5-C6 -63°; C10-C11-N12-C13 -82°; C11-N12-C13-N14 18°; P3 on C5 axial; C6 on C5 equatorial; S8 on C9 equatorial; N12 on C11 equatorial; F19 on C18 equatorial, 9.54
- 5: C1-C2-P3-C4 77°; C2-P3-C5-C6 -72°; C10-C11-N12-C13 70°; C11-N12-C13-N14 -23°; P3 on C5 axial; C6 on C5 equatorial; S8 on C9 equatorial; N12 on C11 equatorial; F19 on C18 equatorial, 12.97

## CC[P@@](C)[C@@]12CCS[C@H]1C[C@H](Nc1nnsn1)[C@@H](F)C2

- 1: C1-C2-P3-C4 75°; C2-P3-C5-C6 98°; C10-C11-N12-C13 154°; C11-N12-C13-N14 -165°; P3 on C5 axial; C6 on C5 equatorial; S8 on C9 equatorial; N12 on C11 axial; F19 on C18 axial, 0.00
- 2: C1-C2-P3-C4 75°; C2-P3-C5-C6 -19°; C10-C11-N12-C13 71°; C11-N12-C13-N14 22°; P3 on C5 axial; C6 on C5 equatorial; S8 on C9 equatorial; N12 on C11 axial; F19 on C18 axial, 1.08
- 3: C1-C2-P3-C4 -35°; C2-P3-C5-C6 -20°; C10-C11-N12-C13 153°; C11-N12-C13-N14 -164°; P3 on C5 axial; C6 on C5 equatorial; S8 on C9 equatorial; N12 on C11 axial; F19 on C18 axial, 3.13
- 4: C1-C2-P3-C4 175°; C2-P3-C5-C6 101°; C10-C11-N12-C13 162°; C11-N12-C13-N14 -8°; P3 on C5 axial; C6 on C5 equatorial; S8 on C9 equatorial; N12 on C11 axial; F19 on C18 axial, 6.55
- 5: C1-C2-P3-C4 -35°; C2-P3-C5-C6 -20°; C10-C11-N12-C13 75°; C11-N12-C13-N14 -165°; P3 on C5 axial; C6 on C5 equatorial; S8 on C9 equatorial; N12 on C11 axial; F19 on C18 axial, 7.72

## CC[P@@](C)[C@]12CCS[C@@H]1C[C@@H](Nc1nnsn1)[C@@H](F)C2

- 1: C1-C2-P3-C4 63°; C2-P3-C5-C6 -80°; C10-C11-N12-C13 -77°; C11-N12-C13-N14 -164°; P3 on C5 axial; C6 on C5 equatorial; S8 on C9 equatorial; N12 on C11 axial; F19 on C18 equatorial, 0.00
- 2: C1-C2-P3-C4 155°; C2-P3-C5-C6 -75°; C10-C11-N12-C13 -78°; C11-N12-C13-N14 -164°; P3 on C5 axial; C6 on C5 equatorial; S8 on C9 equatorial; N12 on C11 axial; F19 on C18 equatorial, 2.92
- 3: C1-C2-P3-C4 63°; C2-P3-C5-C6 -80°; C10-C11-N12-C13 -79°; C11-N12-C13-N14 18°; P3 on C5 axial; C6 on C5 equatorial; S8 on C9 equatorial; N12 on C11 axial; F19 on C18 equatorial, 4.81
- 4: C1-C2-P3-C4 178°; C2-P3-C5-C6 -31°; C10-C11-N12-C13 -79°; C11-N12-C13-N14 -164°; P3 on C5 axial; C6 on C5 equatorial; S8 on C9 equatorial; N12 on C11 axial; F19 on C18 equatorial, 9.67
- 5: C1-C2-P3-C4 -52°; C2-P3-C5-C6 -85°; C10-C11-N12-C13 -148°; C11-N12-C13-N14 -162°; P3 on C5 axial; C6 on C5 equatorial; S8 on C9 equatorial; N12 on C11 axial; F19 on C18 equatorial, 10.96

## N[C@@H]1CCC[C@@H]1OS(=O)(=O)O

- 1: H12-N1-C2-C3 -177°; C5-C6-O7-S8 170°; C6-O7-S8-O9 -153°; O7-S8-O11-H22 -59°; hydrogen bond O11-H···N1 1.67 Å, 0.00
- 2: H12-N1-C2-C3 -75°; C5-C6-O7-S8 142°; C6-O7-S8-O9 -60°; O7-S8-O11-H22 26°; hydrogen bond O11-H···N1 1.64 Å, 7.39
- 3: H12-N1-C2-C3 58°; C5-C6-O7-S8 -177°; C6-O7-S8-O9 -154°; O7-S8-O11-H22 -37°; hydrogen bond O11-H···N1 1.66 Å, 11.16

## N[C@@H]1CCC[C@H]1OS(=O)(=O)O

- 1: H12-N1-C2-C3 57°; C5-C6-O7-S8 -166°; C6-O7-S8-O9 33°; O7-S8-O11-H22 63°; hydrogen bond O11-H···N1 1.67 Å, 0.00
- 2: H12-N1-C2-C3 27°; C5-C6-O7-S8 167°; C6-O7-S8-O9 -75°; O7-S8-O11-H22 -73°; hydrogen bond O11-H···N1 1.67 Å, 12.02
- 3: H12-N1-C2-C3 -3°; C5-C6-O7-S8 166°; C6-O7-S8-O9 -73°; O7-S8-O11-H22 -74°; hydrogen bond O11-H···N1 1.68 Å, 12.74
- 4: H12-N1-C2-C3 56°; C5-C6-O7-S8 93°; C6-O7-S8-O9 -168°; O7-S8-O11-H22 -47°; hydrogen bond O11-H···N1 1.69 Å, 17.87